**Computed vibrations (isolated molecules, harmonic)**

**CP(C)[N@]1C[C@H]1B(O)O, C4H11BNO2P**

Frequencies (harmonic, cm-1): 42, 81, 84, 136, 183, 200, 220, 236, 262, 295, 371, 411, 484, 559, 646, 693, 714, 728, 739, 762, 827, 849, 880, 905, 955, 966, 978, 1030, 1084, 1098, 1132, 1170, 1225, 1301, 1312, 1326, 1424, 1459, 1465, 1469, 1479, 1481, 1510, 3029, 3031, 3108, 3122, 3124, 3125, 3127, 3128, 3204, 3729, 3859
Zero-point energy: 423.2 kJ/mol
Entropy at 298.15 K (vibrations below 60 cm^-1 counted as 60): 433.0 J/(mol K)
Rotational constants (GHz): 2.704, 0.737, 0.698

**CP(C)[N@]1C[C@@H]1C(F)(F)F, C5H9F3NP**

Frequencies (harmonic, cm-1): 43, 60, 113, 138, 183, 201, 216, 247, 263, 298, 342, 419, 474, 532, 590, 608, 675, 700, 729, 798, 830, 875, 904, 922, 966, 971, 1027, 1096, 1128, 1161, 1185, 1189, 1284, 1312, 1326, 1331, 1449, 1458, 1467, 1468, 1484, 1516, 3031, 3034, 3119, 3124, 3127, 3128, 3138, 3166, 3219
Zero-point energy: 371.2 kJ/mol
Entropy at 298.15 K (vibrations below 60 cm^-1 counted as 60): 436.8 J/(mol K)
Rotational constants (GHz): 2.115, 0.771, 0.678

**CP(C)[N@]1C[C@H]1C1CC1, C7H14NP**

Frequencies (harmonic, cm-1): 44, 86, 108, 137, 188, 205, 233, 242, 265, 332, 366, 453, 522, 683, 710, 728, 742, 796, 825, 832, 860, 889, 899, 920, 932, 966, 1003, 1050, 1054, 1086, 1108, 1120, 1135, 1143, 1176, 1207, 1223, 1266, 1309, 1323, 1393, 1444, 1458, 1460, 1466, 1468, 1481, 1505, 1512, 3028, 3030, 3101, 3105, 3122, 3123, 3124, 3126, 3145, 3147, 3162, 3204, 3233, 3245
Zero-point energy: 521.9 kJ/mol
Entropy at 298.15 K (vibrations below 60 cm^-1 counted as 60): 424.8 J/(mol K)
Rotational constants (GHz): 2.492, 0.890, 0.779